# Computed isomers of C8H9ClOS (gas phase, 298.15 K, machine-learned potential, ±0.02 eV)

isomer	relative enthalpy (eV)
O=C[C@@H](CCCl)c1cccs1	0.000
O=C[C@@H](CCl)Cc1cccs1	0.045
C=C(OC)c1c(C)csc1Cl	0.770